**Conformers of C1CCCSCCC1 (calculated, isolated molecules, atoms numbered as in the SMILES, hydrogens last, from a machine-learned potential, ±0.1 kcal/mol)**

conformer,shape,energy above the lowest (kcal/mol)
1,differs in other angles,0.00
2,differs in other angles,0.23